# Proton affinities (computed, gas phase, 298.15 K, from a machine-learned potential, ±0.02 eV)

## CC#CSC

ion formed: atom, proton affinity (eV)
- CC#C[SH+]C: S, 8.291

## CC#Cc1ccncc1

- CC#Cc1cc[nH+]cc1: N, 9.835

## CC(=O)C#CCC(F)F

- CC(=[OH+])C#CCC(F)F: O, 8.553